# Calculated heats of reaction (gas phase, 298.15 K, ±0.4 to 1 kcal/mol)

| reaction | heat of reaction (kcal/mol) | Gibbs energy of reaction (kcal/mol) |
| --- | --- | --- |
| O=[N+]([O-])c1ccc(C2C=CNC=C2)cc1 + ClCl (chlorine) → O=[N+]([O-])c1ccc(C2C=CNC=C2)cc1Cl + Cl (hydrogen chloride) | -22.5 | -21.9 |
| O=[N+]([O-])c1ccc(C2C=CNC=C2)cc1 + Cl (hydrogen chloride) → O=[N+]([O-])c1ccc(C2C=CNC(Cl)C2)cc1 | -13.1 | -1.9 |
| O=[N+]([O-])c1ccc(C2C=CNC=C2)cc1 + ClCl (chlorine) → O=[N+]([O-])c1ccc(C2C=CNC=C2)c(Cl)c1 + Cl (hydrogen chloride) | -27.7 | -27.0 |
| O=[N+]([O-])c1ccc(C2C=CNC=C2)cc1 + Cl (hydrogen chloride) → O=[N+]([O-])c1ccc(C2C=CNCC2Cl)cc1 | -9.2 | 2.0 |
| O=[N+]([O-])c1ccc(C2C=CNC=C2)cc1 + O[N+](=O)[O-] (nitric acid) → O=[N+]([O-])c1ccc(C2C=CNC=C2)c([N+](=O)[O-])c1 + O (water) | -25.5 | -23.7 |
| O=[N+]([O-])c1ccc(C2C=CNC=C2)cc1 + 3 [H][H] (hydrogen) → Nc1ccc(C2C=CNC=C2)cc1 + 2 O (water) | -107.9 | -104.8 |
| O=[N+]([O-])c1ccc(C2C=CNC=C2)cc1 + O[N+](=O)[O-] (nitric acid) → O=[N+]([O-])c1ccc(C2C=CNC=C2)cc1[N+](=O)[O-] + O (water) | -20.1 | -18.4 |
| O=[N+]([O-])c1ccc(C2C=CNC=C2)cc1 + BrBr (bromine) → O=[N+]([O-])c1ccc(C2C=CNC(Br)C2Br)cc1 | -25.9 | -13.6 |
| OCCC1C=CNC=C1 + ClCl (chlorine) → OCC(Cl)C1C=CNC=C1 + Cl (hydrogen chloride) | -32.8 | -32.2 |
| OCCC1C=CNC=C1 + Br (hydrogen bromide) → OCCC1C=CNCC1Br | -11.0 | -0.2 |
| OCCC1C=CNC=C1 + [H][H] (hydrogen) → OCCC1C=CNCC1 | -21.6 | -13.0 |
| OCCC1C=CNC=C1 + O (water) → OCCC1C=CNC(O)C1 | -8.2 | 2.8 |
| OCCC1C=CNC=C1 + C (methane) → CCC1C=CNC=C1 + CO (methanol) | 6.1 | 3.9 |
| OCCC1C=CNC=C1 + Cl (hydrogen chloride) → OCCC1C=CNC(Cl)C1 | -12.5 | -1.8 |
| OCCC1C=CNC=C1 + O (water) → OCCC1C=CNCC1O | -5.9 | 6.5 |
| OCCC1C=CNC=C1 → C=CC1C=CNC=C1 + O (water) | 9.3 | -2.3 |
| C1=CC(C2CO2)C=CO1 + [H][H] (hydrogen) → C1=CC(C2CO2)CCO1 | -25.7 | -16.6 |
| C1=CC(C2CO2)C=CO1 + O (water) → OC1CC(C2CO2)C=CO1 | -14.2 | -2.4 |
| C1=CC(C2CO2)C=CO1 + BrBr (bromine) → BrC1OC=CC(C2CO2)C1Br | -25.7 | -13.8 |
| C1=CC(C2CO2)C=CO1 + ClCl (chlorine) → ClC1OC1C1C=COC=C1 + Cl (hydrogen chloride) | -30.7 | -30.0 |
| C1=CC(C2CO2)C=CO1 + Cl (hydrogen chloride) → ClC1COC=CC1C1CO1 | -11.7 | -0.6 |
| C1=CC(C2CO2)C=CO1 + O (water) → OCC(O)C1C=COC=C1 | -22.5 | -11.7 |
| C1=CC(C2CO2)C=CO1 + Cl (hydrogen chloride) → ClC1CC(C2CO2)C=CO1 | -13.9 | -2.7 |
| C1=CC(C2CO2)C=CO1 + O (water) → OC1COC=CC1C1CO1 | -7.8 | 4.3 |
| C1=CC(c2cccs2)C=CO1 + Br (hydrogen bromide) → BrC1CC(c2cccs2)C=CO1 | -15.6 | -4.4 |
| C1=CC(c2cccs2)C=CO1 + O[N+](=O)[O-] (nitric acid) → O=[N+]([O-])c1csc(C2C=COC=C2)c1 + O (water) | -29.6 | -28.1 |
| C1=CC(c2cccs2)C=CO1 + O[N+](=O)[O-] (nitric acid) → O=[N+]([O-])c1ccsc1C1C=COC=C1 + O (water) | -29.3 | -27.4 |
| C1=CC(c2cccs2)C=CO1 + O (water) → OC1COC=CC1c1cccs1 | -8.1 | 3.5 |
| C1=CC(c2cccs2)C=CO1 + ClCl (chlorine) → ClC1(c2cccs2)C=COC=C1 + Cl (hydrogen chloride) | -31.3 | -30.4 |
| C1=CC(c2cccs2)C=CO1 + Cl (hydrogen chloride) → ClC1CC(c2cccs2)C=CO1 | -14.0 | -2.9 |
| C1=CC(c2cccs2)C=CO1 + ClCl (chlorine) → Clc1ccsc1C1C=COC=C1 + Cl (hydrogen chloride) | -28.4 | -27.8 |
| C1=CC(c2cccs2)C=CO1 + ClCl (chlorine) → Clc1ccc(C2C=COC=C2)s1 + Cl (hydrogen chloride) | -25.6 | -25.2 |
| C1=CC(c2ccncc2)C=CO1 + Br (hydrogen bromide) → BrC1COC=CC1c1ccncc1 | -13.7 | -2.5 |
| C1=CC(c2ccncc2)C=CO1 + O[N+](=O)[O-] (nitric acid) → O=[N+]([O-])c1cc(C2C=COC=C2)ccn1 + O (water) | -29.1 | -27.5 |
| C1=CC(c2ccncc2)C=CO1 + O (water) → OC1CC(c2ccncc2)C=CO1 | -14.3 | -2.6 |
| C1=CC(c2ccncc2)C=CO1 + Cl (hydrogen chloride) → ClC1CC(c2ccncc2)C=CO1 | -14.0 | -2.8 |
| C1=CC(c2ccncc2)C=CO1 + BrBr (bromine) → BrC1OC=CC(c2ccncc2)C1Br | -25.2 | -13.1 |
| C1=CC(c2ccncc2)C=CO1 + ClCl (chlorine) → Clc1cc(C2C=COC=C2)ccn1 + Cl (hydrogen chloride) | -31.0 | -30.3 |
| C1=CC(c2ccncc2)C=CO1 + ClCl (chlorine) → Clc1cnccc1C1C=COC=C1 + Cl (hydrogen chloride) | -28.3 | -27.6 |
| C1=CC(c2ccncc2)C=CO1 + Br (hydrogen bromide) → BrC1CC(c2ccncc2)C=CO1 | -15.5 | -4.3 |
| C1=COC=CC1 + Br (hydrogen bromide) → BrC1CCC=CO1 | -16.0 | -5.3 |
| C1=COC=CC1 + O (water) → OC1CCC=CO1 | -14.5 | -3.1 |
| C1=COC=CC1 + ClCl (chlorine) → ClC1C=COC=C1 + Cl (hydrogen chloride) | -32.2 | -32.1 |
| C1=COC=CC1 + Cl (hydrogen chloride) → ClC1CCC=CO1 | -14.5 | -3.7 |
| C1=COC=CC1 + [H][H] (hydrogen) → C1=COCCC1 | -25.6 | -17.0 |
| C1=COC=CC1 + BrBr (bromine) → BrC1CC=COC1Br | -27.1 | -15.8 |
| C1=COC=CC1 + Cl (hydrogen chloride) → ClC1CC=COC1 | -12.2 | -1.7 |
| C1=COC=CC1 + O (water) → OC1CC=COC1 | -7.8 | 3.3 |
| C=C(C)C1C=COC=C1 + BrBr (bromine) → C=C(C)C1C=COC(Br)C1Br | -25.2 | -13.2 |
| C=C(C)C1C=COC=C1 + Br (hydrogen bromide) → CC(C)(Br)C1C=COC=C1 | -19.4 | -7.8 |
| C=C(C)C1C=COC=C1 + ClCl (chlorine) → C=C(C)C1(Cl)C=COC=C1 + Cl (hydrogen chloride) | -31.5 | -30.6 |
| C=C(C)C1C=COC=C1 + C=CC=C (1,3-butadiene) → CC1(C2C=COC=C2)CC=CCC1 | -38.0 | -22.2 |
| C=C(C)C1C=COC=C1 + O (water) → CC(CO)C1C=COC=C1 | -6.3 | 5.6 |
| C=C(C)C1C=COC=C1 + C (methane) → C=CC1C=COC=C1 + CC (ethane) | 6.6 | 5.7 |
| C=C(C)C1C=COC=C1 + C (methane) → C=CC (propene) + CC1C=COC=C1 | 5.9 | 4.0 |
| C=C(C)C1C=COC=C1 + Cl (hydrogen chloride) → CC(C)(Cl)C1C=COC=C1 | -17.9 | -6.4 |
| C=CC1C=COC=C1 + [H][H] (hydrogen) → CCC1C=COC=C1 | -30.6 | -21.8 |
| C=CC1C=COC=C1 + C (methane) → C=C (ethylene) + CC1C=COC=C1 | 4.6 | 3.9 |
| C=CC1C=COC=C1 + Cl (hydrogen chloride) → CC(Cl)C1C=COC=C1 | -18.5 | -7.5 |
| C=CC1C=COC=C1 + O (water) → C=CC1C=COC(O)C1 | -13.8 | -1.9 |
| C=CC1C=COC=C1 + ClCl (chlorine) → C=CC1(Cl)C=COC=C1 + Cl (hydrogen chloride) | -32.6 | -31.7 |
| C=CC1C=COC=C1 + C=CC=C (1,3-butadiene) → C1=CCC(C2C=COC=C2)CC1 | -40.1 | -25.0 |
| C=CC1C=COC=C1 + [H][H] (hydrogen) → C=CC1C=COCC1 | -25.9 | -16.5 |
| C=CC1C=COC=C1 + BrBr (bromine) → C=CC1C=COC(Br)C1Br | -25.9 | -14.1 |